## Calculated enthalpies of isomers of C10H14O2 (isolated molecules, 298.15 K, ±0.9 kJ/mol)

isomer,ΔH relative to the lowest isomer listed (kJ/mol)
C=C(C)C(=C)CO/C=C/[C@H]1CO1,0.0
C=C(C)C(=C)CO/C=C\[C@H]1CO1,1.8